Calculated electron affinities of radicals (gas phase, 298.15 K, machine-learned potential, ±0.02 eV)

| radical | anion | electron affinity (eV) |
| --- | --- | --- |
| [CH2]C(=O)NCNC(C)=O | [CH2-]C(=O)NCNC(C)=O | 1.942 |
| CC(=O)[N]CNC(C)=O | CC(=O)[N-]CNC(C)=O | 3.157 |
| C1=C(c2ccccc2)[N]N=N1 | c1ccc(-c2cnn[n-]2)cc1 | 3.357 |